**Computed electron affinities of radicals (gas phase, 298.15 K, from a machine-learned potential, ±2 kJ/mol)**

| radical | anion | electron affinity (kJ/mol) |
| --- | --- | --- |
| COC=CC(=O)[CH]CC(=O)O | COC=CC(=O)[CH-]CC(=O)O | 275 |
| COC=CC(=O)C[CH]C(=O)O | COC=CC(=O)C[CH-]C(=O)O | 208 |
| COC=CC(=O)CCC([O])=O | COC=CC(=O)CCC(=O)[O-] | 361 |
| [CH2]C(=O)OCC(=O)C=COC | [CH2-]C(=O)OCC(=O)C=COC | 200 |
| CO[CH]C(=O)C=CC(F)(F)F | CO[CH-]C(=O)C=CC(F)(F)F | 210 |
| CO[CH]C(=O)C=CCN | CO[CH-]C(=O)C=CCN | 166 |